# Computed conformers (isolated molecules, atoms numbered as in the SMILES, hydrogens last, from a machine-learned potential, ±0.4 kJ/mol)

## FC(F)C=C=CCc1ccc(Cl)cc1

conformer  shape                                                   energy above the lowest (kJ/mol)
1          F1-C2-C4-C5 -124°; C5-C6-C7-C8 115°; C6-C7-C8-C9 101°   0.0
2          F1-C2-C4-C5 -126°; C5-C6-C7-C8 116°; C6-C7-C8-C9 108°   0.0
3          F1-C2-C4-C5 129°; C5-C6-C7-C8 -114°; C6-C7-C8-C9 -100°  0.1
4          F1-C2-C4-C5 122°; C5-C6-C7-C8 115°; C6-C7-C8-C9 -74°    0.4
5          F1-C2-C4-C5 -121°; C5-C6-C7-C8 -115°; C6-C7-C8-C9 -96°  0.7

## FC(F)C=C=CCc1ccco1

conformer  shape                                                   energy above the lowest (kJ/mol)
1          F1-C2-C4-C5 -121°; C5-C6-C7-C8 -119°; C6-C7-C8-C9 114°  0.0
2          F1-C2-C4-C5 -121°; C5-C6-C7-C8 121°; C6-C7-C8-C9 -113°  0.5

## FC(F)CC=C=CCc1ccccc1

conformer  shape                                                                      energy above the lowest (kJ/mol)
1          F1-C2-C4-C5 64°; C2-C4-C5-C6 107°; C6-C7-C8-C9 11°; C7-C8-C9-C10 92°       0.0
2          F1-C2-C4-C5 -179°; C2-C4-C5-C6 -117°; C6-C7-C8-C9 118°; C7-C8-C9-C10 101°  7.7
3          F1-C2-C4-C5 -175°; C2-C4-C5-C6 -102°; C6-C7-C8-C9 -110°; C7-C8-C9-C10 74°  8.0
4          F1-C2-C4-C5 -62°; C2-C4-C5-C6 -118°; C6-C7-C8-C9 117°; C7-C8-C9-C10 111°   8.0
5          F1-C2-C4-C5 -62°; C2-C4-C5-C6 -117°; C6-C7-C8-C9 116°; C7-C8-C9-C10 -80°   8.3